Proton affinities, computed (gas phase, 298.15 K, ±1.9 kJ/mol)

**CC(=O)c1cnn(C(N)=O)n1**

ion formed                 atom  proton affinity (kJ/mol)
CC(=O)c1cnn(C(N)=O)[nH+]1  N     848
CC(=O)c1c[nH+]n(C(N)=O)n1  N     844
CC(=O)c1cnn(C(N)=[OH+])n1  O     842
CC(=[OH+])c1cnn(C(N)=O)n1  O     835

**CC(=O)c1cnn[nH]1**

ion formed            atom  proton affinity (kJ/mol)
CC(=O)c1c[nH+]n[nH]1  N     882
CC(=O)c1cn[nH+][nH]1  N     832

**CC(=O)c1cnncn1**

ion formed          atom  proton affinity (kJ/mol)
CC(=O)c1cn[nH+]cn1  N     862
CC(=O)c1c[nH+]ncn1  N     858
CC(=O)c1cnnc[nH+]1  N     833
CC(=[OH+])c1cnncn1  O     796

**CC(=O)c1cnnnc1OC(F)(F)F**

ion formed                   atom  proton affinity (kJ/mol)
CC(=O)c1c[nH+]nnc1OC(F)(F)F  N     854
CC(=O)c1cn[nH+]nc1OC(F)(F)F  N     852
CC(=O)c1cnn[nH+]c1OC(F)(F)F  N     819
CC(=[OH+])c1cnnnc1OC(F)(F)F  O     779

**CC(=O)c1cnoc1**

ion formed         atom  proton affinity (kJ/mol)
CC(=O)c1c[nH+]oc1  N     832

**CC(=O)c1cnsc1**

ion formed         atom  proton affinity (kJ/mol)
CC(=O)c1c[nH+]sc1  N     864

**CC(=O)c1cnsn1**

ion formed         atom  proton affinity (kJ/mol)
CC(=O)c1cns[nH+]1  N     819
CC(=[OH+])c1cnsn1  O     817
CC(=O)c1c[nH+]sn1  N     816